# Acidities, calculated (isolated molecules, 298.15 K, from a machine-learned potential, ±3 kJ/mol)

## C#Cc1c(S(C)(=O)=O)coc1NC(=O)CC(C)(C)C

ion formed: atom; deprotonation enthalpy (kJ/mol)
C#Cc1c(S(C)(=O)=O)coc1[N-]C(=O)CC(C)(C)C: N; 1373.7
C#Cc1c(S(C)(=O)=O)coc1NC(=O)[CH-]C(C)(C)C: C; 1475.6
[C-]#Cc1c(S(C)(=O)=O)coc1NC(=O)CC(C)(C)C: C; 1479.6

## C#Cc1c[nH]c(CC)c1B(O)OC

C#Cc1c[n-]c(CC)c1B(O)OC: N; 1436.4
C#Cc1c[nH]c(CC)c1B([O-])OC: O; 1515.0
[C-]#Cc1c[nH]c(CC)c1B(O)OC: C; 1539.5

## C#Cc1c[nH]c(N)c1

C#Cc1c[n-]c(N)c1: N; 1454.2
C#Cc1c[nH]c([NH-])c1: N; 1518.8
[C-]#Cc1c[nH]c(N)c1: C; 1589.2

## C#Cc1cc(Br)c(O)c2nnc(C=O)c(Br)c12

C#Cc1cc(Br)c([O-])c2nnc(C=O)c(Br)c12: O; 1348.0
[C-]#Cc1cc(Br)c(O)c2nnc(C=O)c(Br)c12: C; 1487.6

## C#Cc1cc(Br)cc(OC(C)C(N)=O)c1

C#Cc1cc(Br)cc(OC(C)C([NH-])=O)c1: N; 1463.6
[C-]#Cc1cc(Br)cc(OC(C)C(N)=O)c1: C; 1518.0
C#Cc1cc(Br)cc(O[C-](C)C(N)=O)c1: C; 1521.2

## C#Cc1cc(C(=O)OC)c2ncnnc2c1NC

C#Cc1cc(C(=O)OC)c2ncnnc2c1[N-]C: N; 1409.7
[C-]#Cc1cc(C(=O)OC)c2ncnnc2c1NC: C; 1488.6